**Bonds broken and formed, calculated (isolated molecules, 298.15 K, bond dissociation enthalpies in kJ/mol, ±2 kJ/mol)**

COC(=O)COC(=O)COC(C)=O + S -> CC(=O)OCC(=O)S + COC(=O)CO; broken C-O in COC(=O)COC(=O)COC(C)=O 427.5, S-H in S 380.5; formed C-S in CC(=O)OCC(=O)S 311.4, O-H in COC(=O)CO 459.6; ΔH 808.0 - 771.0 = 37.0 kJ/mol